A distorted molecule, computed positions (Å) and forces (eV/Å, ±0.009). Atoms in the order of the SMILES, hydrogens last

C#CC[C@@H]1C[C@H]1c1ccncc1

Energy above the relaxed shape: 2.177 eV

Positions:
C1 1.475 -1.010 4.348
C2 1.425 -0.330 3.479
C3 1.533 0.358 2.062
C4 0.450 -0.204 1.084
C5 0.843 -1.470 0.353
C6 0.730 -0.084 -0.367
C7 -0.435 0.312 -1.223
C8 -0.293 1.124 -2.306
C9 -1.269 1.421 -3.136
N10 -2.596 0.926 -3.079
C11 -2.715 0.074 -1.916
C12 -1.646 -0.285 -1.149
H13 1.502 -1.395 5.302
H14 1.324 1.422 2.231
H15 2.538 0.287 1.698
H16 -0.515 -0.158 1.483
H17 0.011 -2.079 0.084
H18 1.885 -1.822 0.483
H19 1.669 0.390 -0.699
H20 0.661 1.620 -2.612
H21 -1.156 2.055 -4.000
H22 -3.722 -0.265 -1.877
H23 -1.929 -0.991 -0.356

Forces:
C1 0.373 -7.229 10.561
C2 0.128 8.935 -14.295
C3 -2.286 -0.433 2.341
C4 3.640 -0.438 1.250
C5 0.238 1.957 -0.583
C6 -0.233 0.458 -0.360
C7 1.955 -1.542 0.034
C8 4.112 1.647 0.119
C9 -5.909 -0.301 -2.723
N10 2.733 -0.915 3.523
C11 0.033 2.694 -4.792
C12 -2.471 -1.389 2.361
H13 0.022 -0.939 1.104
H14 0.103 -0.149 -0.129
H15 0.444 -0.354 -0.267
H16 -1.390 0.254 0.124
H17 0.080 -0.919 0.021
H18 -1.113 -0.079 -0.145
H19 -0.519 -0.274 0.476
H20 -0.532 -0.653 0.871
H21 0.425 0.150 -0.017
H22 -0.402 -0.698 0.694
H23 0.571 0.215 -0.162